Tautomeric equilibria (computed, isolated molecules, 298.15 K, from a machine-learned potential, ±3 kJ/mol):

| tautomer A | tautomer B | ΔH (A to B) (kJ/mol) | ΔG (A to B) (kJ/mol) | B at equilibrium (%) |
| --- | --- | --- | --- | --- |
| C#Cc1cccc(CCC(=O)O)c1 | C#Cc1cccc(CC=C(O)O)c1 | 107 | 105 | <1 |
| C=CCCc1cccc(NC(C)=O)c1 | C=CCCc1cccc(NC(=C)O)c1 | 102 | 103 | <1 |
| C=CCCc1cccc(NC(C)=O)c1 | C=CCCc1cccc(N=C(C)O)c1 | 44 | 45 | <1 |
| CC(=O)CCc1cccc(C(=O)O)c1 | CC(O)=CCc1cccc(C(=O)O)c1 | 48 | 48 | <1 |
| CC(=O)CCc1cccc(C(=O)O)c1 | C=C(O)CCc1cccc(C(=O)O)c1 | 50 | 52 | <1 |
| CC(=O)CCc1cccc(C=O)c1 | CC(O)=CCc1cccc(C=O)c1 | 48 | 49 | <1 |
| CC(=O)CCc1cccc(C=O)c1 | C=C(O)CCc1cccc(C=O)c1 | 50 | 52 | <1 |
| CC(=O)CCc1cccc(Cl)c1 | CC(O)=CCc1cccc(Cl)c1 | 47 | 48 | <1 |
| CC(=O)CCc1cccc(Cl)c1 | C=C(O)CCc1cccc(Cl)c1 | 49 | 50 | <1 |
| CC(=O)CCc1cccc(OC(C)=O)c1 | CC(=O)Oc1cccc(CC=C(C)O)c1 | 47 | 48 | <1 |
| CC(=O)CCc1cccc(OC(C)=O)c1 | C=C(O)Oc1cccc(CC=C(C)O)c1 | 152 | 155 | <1 |
| CC(=O)CCc1cccc(OC(C)=O)c1 | C=C(O)CCc1cccc(OC(=C)O)c1 | 154 | 157 | <1 |
| CC(=O)CCc1cccc(OC(C)=O)c1 | C=C(O)CCc1cccc(OC(C)=O)c1 | 51 | 53 | <1 |